# Calculated enthalpies of homolysis of CC(C)(C)c1cnc(S(C)(=O)=O)cn1 (gas phase, 298.15 K, machine-learned potential, ±0.6 kcal/mol)

| bond | radicals formed | enthalpy of homolysis (kcal/mol) |
| --- | --- | --- |
| C-H | CC(C)(C)c1cnc(S(C)(=O)=O)[c]n1 + [H] | 109.3 |
| C-H | CC(C)(C)c1[c]nc(S(C)(=O)=O)cn1 + [H] | 107.2 |
| C-H | [CH2]S(=O)(=O)c1cnc(C(C)(C)C)cn1 + [H] | 104.7 |
| C-H | [CH2]C(C)(C)c1cnc(S(C)(=O)=O)cn1 + [H] | 102.7 |
| C-C | C[C](C)C + CS(=O)(=O)c1cn[c]cn1 | 97.8 |
| C-S | CC(C)(C)c1cn[c]cn1 + C[S](=O)=O | 75.5 |
| C-C | [CH3] + C[C](C)c1cnc(S(C)(=O)=O)cn1 | 74.9 |
| C-S | CC(C)(C)c1cnc([S](=O)=O)cn1 + [CH3] | 72.9 |